Conformers of CC(C)/C=C\OCS(C)(=O)=O (computed, gas phase, atoms numbered as in the SMILES, hydrogens last, ±0.1 kcal/mol)

conformer	shape	energy above the lowest (kcal/mol)
1	C1-C2-C4-C5 -114°; C4-C5-O6-C7 175°; C5-O6-C7-S8 -80°; O6-C7-S8-C9 -53°	0.00
2	C1-C2-C4-C5 -122°; C4-C5-O6-C7 -170°; C5-O6-C7-S8 80°; O6-C7-S8-C9 54°	0.01
3	C1-C2-C4-C5 -127°; C4-C5-O6-C7 -145°; C5-O6-C7-S8 85°; O6-C7-S8-C9 -72°	1.40
4	C1-C2-C4-C5 108°; C4-C5-O6-C7 -175°; C5-O6-C7-S8 81°; O6-C7-S8-C9 55°	2.35
5	C1-C2-C4-C5 -127°; C4-C5-O6-C7 157°; C5-O6-C7-S8 171°; O6-C7-S8-C9 -57°	2.38